## Proton affinities (calculated, gas phase, 298.15 K, ±0.5 kcal/mol)

### CC(C)CN=CCC=O

ion formed: atom, proton affinity (kcal/mol)
CC(C)C[NH+]=CCC=O: N, 228.1

### CC(C)CN=CCS

CC(C)C[NH+]=CCS: N, 223.8

### CC(C)CN=CC[N+](=O)[O-]

CC(C)C[NH+]=CC[N+](=O)[O-]: N, 216.8